**Computed enthalpies of homolysis (isolated molecules, 298.15 K, some bonds left out, machine-learned potential, ±0.5 kcal/mol)**

**NCC(=O)OCC(N)=O**

bond	radicals formed	enthalpy of homolysis (kcal/mol)
N-H	[NH]C(=O)COC(=O)CN + [H]	114.2
N-H	[NH]CC(=O)OCC(N)=O + [H]	101.1
C-N	NCC(=O)OC[C]=O + [NH2]	99.9
C-O	NC[C]=O + NC(=O)C[O]	97.4
C-C	[CH2]N + NC(=O)CO[C]=O	87.3
C-C	[CH2]OC(=O)CN + N[C]=O	85.8
C-N	[NH2] + [CH2]C(=O)OCC(N)=O	82.5
C-H	N[CH]C(=O)OCC(N)=O + [H]	80.1

**CN(C)CC=CCC=O**

bond	radicals formed	enthalpy of homolysis (kcal/mol)
C-H	CN(C)CC=[C]CC=O + [H]	109.5
C-H	CN(C)C[C]=CCC=O + [H]	109.4
C-C	[CH]=CCN(C)C + [CH2]C=O	94.1
C-C	[CH2]N(C)C + [CH]=CCC=O	93.4
C-H	[CH2]N(C)CC=CCC=O + [H]	92.6
C-H	CN(C)CC=CC[C]=O + [H]	89.1
C-H	CN(C)[CH]C=CCC=O + [H]	81.6
C-N	[CH3] + C[N]CC=CCC=O	79.6
C-H	CN(C)CC=C[CH]C=O + [H]	79.5
C-C	[CH2]C=CCN(C)C + [CH]=O	68.7
C-N	C[N]C + [CH2]C=CCC=O	65.5

**C=CCOC(=O)NCCc1ccccc1**

bond	radicals formed	enthalpy of homolysis (kcal/mol)
C-H	C=CCOC(=O)NCCc1c[c]ccc1 + [H]	112.6
C-H	C=CCOC(=O)NCCc1cc[c]cc1 + [H]	112.5
C-H	C=CCOC(=O)NCCc1[c]cccc1 + [H]	112.5
C-H	[CH]=CCOC(=O)NCCc1ccccc1 + [H]	111.0
C-H	C=[C]COC(=O)NCCc1ccccc1 + [H]	109.3
N-H	C=CCOC(=O)[N]CCc1ccccc1 + [H]	107.1
C-C	[CH2]CNC(=O)OCC=C + [c]1ccccc1	104.5
C-N	C=CCO[C]=O + [NH]CCc1ccccc1	102.7
C-O	C=CC[O] + O=[C]NCCc1ccccc1	99.6
C-C	[CH]=C + [CH2]OC(=O)NCCc1ccccc1	99.1
C-N	C=CCOC([NH])=O + [CH2]Cc1ccccc1	98.1
C-H	C=CCOC(=O)N[CH]Cc1ccccc1 + [H]	94.2
C-H	C=CCOC(=O)NC[CH]c1ccccc1 + [H]	90.8
C-H	C=C[CH]OC(=O)NCCc1ccccc1 + [H]	82.5
C-O	[CH2]C=C + [O]C(=O)NCCc1ccccc1	73.7
C-C	[CH2]NC(=O)OCC=C + [CH2]c1ccccc1	72.9

**COC(=O)c1cc(C(C)=O)no1**

bond	radicals formed	enthalpy of homolysis (kcal/mol)
C-H	COC(=O)c1[c]c(C(C)=O)no1 + [H]	123.8
C-C	CO[C]=O + CC(=O)c1c[c]on1	110.2
C-C	COC(=O)c1c[c]no1 + C[C]=O	101.9
C-O	C[O] + CC(=O)c1cc([C]=O)on1	101.4
C-H	[CH2]OC(=O)c1cc(C(C)=O)no1 + [H]	99.8
C-H	[CH2]C(=O)c1cc(C(=O)OC)on1 + [H]	95.8
C-O	[CH3] + CC(=O)c1cc(C([O])=O)on1	90.6
C-C	COC(=O)c1cc([C]=O)no1 + [CH3]	89.3

**CC(=O)NN1CCC(C2CC2)C1**

bond	radicals formed	enthalpy of homolysis (kcal/mol)
C-H	CC(=O)NN1CCC(C2[CH]C2)C1 + [H]	108.8
C-H	CC(=O)NN1CCC([C]2CC2)C1 + [H]	106.7
C-H	[CH2]C(=O)NN1CCC(C2CC2)C1 + [H]	98.3
C-H	CC(=O)NN1C[CH]C(C2CC2)C1 + [H]	97.7
C-C	CC(=O)NN1C[CH]CC1 + [CH]1CC1	96.4
C-H	CC(=O)NN1CC[C](C2CC2)C1 + [H]	94.3
C-H	CC(=O)NN1[CH]CC(C2CC2)C1 + [H]	94.0
C-H	CC(=O)NN1[CH]C(C2CC2)CC1 + [H]	92.2
C-C	[CH3] + O=[C]NN1CCC(C2CC2)C1	87.5
N-H	CC(=O)[N]N1CCC(C2CC2)C1 + [H]	80.1
C-N	C[C]=O + [NH]N1CCC(C2CC2)C1	75.0
N-N	CC([NH])=O + C1CC(C2CC2)C[N]1	69.0